Effects of one substituent (computed, isolated molecules, 298.15 K, ±1.8 kJ/mol)

**Bond dissociation enthalpy**

substituent: molecule; product; bond dissociation enthalpy (kJ/mol)
hydroxy: OC1CCCC1; OC1C[CH]CC1 + [H]; 404.1
fluoro: FC1CCCC1; FC1C[CH]CC1 + [H]; 404.0
formyl: O=CC1CCCC1; O=CC1C[CH]CC1 + [H]; 405.3
dimethylamino: CN(C)C1CCCC1; CN(C)C1C[CH]CC1 + [H]; 401.3
ethynyl: C#CC1CCCC1; C#CC1C[CH]CC1 + [H]; 402.5

**Deprotonation enthalpy**

substituent: molecule; product; deprotonation enthalpy (kJ/mol)
H: CSCC=O; CS[CH-]C=O; 1482.5
2-oxopropyl: CSCC(=O)CC(C)=O; CS[CH-]C(=O)CC(C)=O; 1453.9
dimethylphosphino: CSCC(=O)P(C)C; CS[CH-]C(=O)P(C)C; 1455.0
acetoxy: CSCC(=O)OC(C)=O; CS[CH-]C(=O)OC(C)=O; 1439.8
2-thienyl: CSCC(=O)c1cccs1; CS[CH-]C(=O)c1cccs1; 1464.4

**Proton affinity**

substituent: molecule; product; proton affinity (kJ/mol)
benzyl: CC(=O)NC1CC(=O)N(Cc2ccccc2)C1; CC(=O)NC1CC(=[OH+])N(Cc2ccccc2)C1; 944.8
acetoxy: CC(=O)NC1CC(=O)N(OC(C)=O)C1; CC(=O)NC1CC(=[OH+])N(OC(C)=O)C1; 903.3
phenyl: CC(=O)NC1CC(=O)N(c2ccccc2)C1; CC(=O)NC1CC(=[OH+])N(c2ccccc2)C1; 938.0
tert-butyl: CC(=O)NC1CC(=O)N(C(C)(C)C)C1; CC(=O)NC1CC(=[OH+])N(C(C)(C)C)C1; 939.9
methoxy: CON1CC(NC(C)=O)CC1=O; CON1CC(NC(C)=O)CC1=[OH+]; 929.6